# Electron affinities of radicals (calculated, gas phase, 298.15 K, machine-learned potential, ±2 kJ/mol)

| radical | anion | electron affinity (kJ/mol) |
| --- | --- | --- |
| C=CC1CCCC1C[O] | C=CC1CCCC1C[O-] | 196 |
| C=CC1CCCC1[O] | C=CC1CCCC1[O-] | 202 |